# Calculated tautomeric equilibria (gas phase, 298.15 K, from a machine-learned potential, ±1.5 kJ/mol)

tautomer A	tautomer B	ΔH (A to B) (kJ/mol)	ΔG (A to B) (kJ/mol)	B at equilibrium (%)
NCc1cnc(S)[nH]1	NCc1c[nH]c(S)n1	2.0	0.3	47
NCc1c[nH]c(=S)[nH]1	NCc1c[nH]c(S)n1	28.7	23.4	<1
NCc1ncc(Br)[nH]1	NCc1nc(Br)c[nH]1	-6.7	-6.4	93